# Calculated isomers (gas phase, 298.15 K)

## C13H20N6O3S2 (±1.4 kJ/mol)

isomer	ΔH relative to the lowest isomer listed (kJ/mol)
NS(=O)(=O)[C@@H]1NCN[C@H]2SCC[C@@H](NC(=O)c3cncnc3)C[C@H]12	14.6
NS(=O)(=O)[C@@H]1NCN[C@@H]2SCC[C@H](NC(=O)c3cncnc3)C[C@H]21	12.9
NS(=O)(=O)[C@@H]1NCN[C@@H]2SCC[C@@H](NC(=O)c3cncnc3)C[C@@H]21	0.0
NS(=O)(=O)[C@@H]1NCN[C@@H]2SCC[C@H](NC(=O)c3cncnc3)C[C@@H]21	12.4

## C7H10F3N5OS (±3 kJ/mol)

isomer	ΔH relative to the lowest isomer listed (kJ/mol)
CN(C)CNc1nnc(/C=N/OC(F)(F)F)s1	0.0
C[C@@H](C(F)(F)F)[C@@](C)(S)n1nnc(/C=N/O)n1	5.2

## C5H6F4O (±0.8 kJ/mol)

isomer	ΔH relative to the lowest isomer listed (kJ/mol)
O/C(=C\C(F)F)CC(F)F	0.0
O/C(=C/C(F)F)CC(F)F	7.7

## C14H21O3P (±3 kJ/mol)

isomer	ΔH relative to the lowest isomer listed (kJ/mol)
COP(=O)(OC)[C@@H]1CCC[C@H]1Cc1ccccc1	0.0
COc1ccc(C[C@@H](C)OC(=O)CP(C)C)cc1	223.4

## C8H17N2OPS (±1 kJ/mol)

isomer	ΔH relative to the lowest isomer listed (kJ/mol)
C[P@@](C/C=N/O)[C@@H]1CNCCSC1	5.2
C[P@@](C/C=N/O)[C@H]1CNCCSC1	3.9
C[P@@](C/C=N\O)[C@@H]1CNCCSC1	4.9
C[P@@](C/C=N\O)[C@H]1CNCCSC1	0.0

## C6H7NO4 (±0.9 kJ/mol)

isomer	ΔH relative to the lowest isomer listed (kJ/mol)
NC(=O)/C=C\C(=O)CC(=O)O	8.9
NC(=O)/C=C/C(=O)CC(=O)O	0.0